Conformers, computed (isolated molecules, atoms numbered as in the SMILES, hydrogens last, machine-learned potential, ±0.4 kJ/mol)

**N#C[C@H](N)CC(N)=O**

| conformer | shape | ΔE (kJ/mol) |
| --- | --- | --- |
| 1 | C2-C3-N4-H10 168°; C2-C3-C5-C6 -175°; C3-C5-C6-N7 -173°; C5-C6-N7-H14 6°; hydrogen bond N4-H···O8 2.29 Å | 0.00 |
| 2 | C2-C3-N4-H10 61°; C2-C3-C5-C6 -166°; C3-C5-C6-N7 -31°; C5-C6-N7-H14 -7°; hydrogen bond N7-H···N4 2.08 Å | 0.38 |
| 3 | C2-C3-N4-H10 -59°; C2-C3-C5-C6 62°; C3-C5-C6-N7 -167°; C5-C6-N7-H14 178°; hydrogen bond N4-H···O8 2.16 Å | 0.99 |
| 4 | C2-C3-N4-H10 -65°; C2-C3-C5-C6 -173°; C3-C5-C6-N7 -172°; C5-C6-N7-H14 -176° | 3.96 |
| 5 | C2-C3-N4-H10 64°; C2-C3-C5-C6 -67°; C3-C5-C6-N7 145°; C5-C6-N7-H14 -14° | 4.76 |

**C#CCC(=N)CCl**

| conformer | shape | ΔE (kJ/mol) |
| --- | --- | --- |
| 1 | C2-C3-C4-N5 1°; C3-C4-C6-Cl7 -58° | 0.00 |
| 2 | C2-C3-C4-N5 124°; C3-C4-C6-Cl7 -58° | 6.05 |

**C#CCNC(=O)[C@H](C#C)CN**

| conformer | shape | ΔE (kJ/mol) |
| --- | --- | --- |
| 1 | C2-C3-N4-C5 -147°; C3-N4-C5-O6 0°; N4-C5-C7-C8 -5°; C5-C7-C10-N11 62°; C7-C10-N11-H20 -65° | 0.00 |
| 2 | C2-C3-N4-C5 132°; C3-N4-C5-O6 4°; N4-C5-C7-C8 -8°; C5-C7-C10-N11 64°; C7-C10-N11-H20 -65° | 0.63 |
| 3 | C2-C3-N4-C5 -115°; C3-N4-C5-O6 -4°; N4-C5-C7-C8 83°; C5-C7-C10-N11 71°; C7-C10-N11-H20 67°; hydrogen bond N4-H···N11 2.01 Å | 1.15 |
| 4 | C2-C3-N4-C5 -132°; C3-N4-C5-O6 -1°; N4-C5-C7-C8 84°; C5-C7-C10-N11 71°; C7-C10-N11-H20 67°; hydrogen bond N4-H···N11 2.01 Å | 1.21 |
| 5 | C2-C3-N4-C5 -140°; C3-N4-C5-O6 -1°; N4-C5-C7-C8 11°; C5-C7-C10-N11 -174°; C7-C10-N11-H20 -57° | 3.44 |

**CC(=O)CCOCCl**

| conformer | shape | ΔE (kJ/mol) |
| --- | --- | --- |
| 1 | C1-C2-C4-C5 161°; C2-C4-C5-O6 -71°; C4-C5-O6-C7 158°; C5-O6-C7-Cl8 70° | 0.00 |
| 2 | C1-C2-C4-C5 -167°; C2-C4-C5-O6 71°; C4-C5-O6-C7 -143°; C5-O6-C7-Cl8 -70° | 0.49 |
| 3 | C1-C2-C4-C5 174°; C2-C4-C5-O6 179°; C4-C5-O6-C7 -180°; C5-O6-C7-Cl8 -73° | 2.47 |
| 4 | C1-C2-C4-C5 -164°; C2-C4-C5-O6 86°; C4-C5-O6-C7 -71°; C5-O6-C7-Cl8 90° | 3.09 |

**NC(=O)C=C=Cc1ccco1**

| conformer | shape | ΔE (kJ/mol) |
| --- | --- | --- |
| 1 | H12-N1-C2-O3 9°; N1-C2-C4-C5 1°; C5-C6-C7-C8 179° | 0.00 |
| 2 | H12-N1-C2-O3 -1°; N1-C2-C4-C5 -1°; C5-C6-C7-C8 1° | 1.66 |
| 3 | H12-N1-C2-O3 3°; N1-C2-C4-C5 179°; C5-C6-C7-C8 -8° | 12.12 |

**CO[C@](O)(CC(C)C)C(C)(C)C**

| conformer | shape | ΔE (kJ/mol) |
| --- | --- | --- |
| 1 | C1-O2-C3-O4 63°; O2-C3-O4-H16 58°; O2-C3-C5-C6 97°; C3-C5-C6-C7 -154°; O2-C3-C9-C10 -55° | 0.00 |
| 2 | C1-O2-C3-O4 52°; O2-C3-O4-H16 61°; O2-C3-C5-C6 136°; C3-C5-C6-C7 157°; O2-C3-C9-C10 55° | 4.10 |
| 3 | C1-O2-C3-O4 61°; O2-C3-O4-H16 60°; O2-C3-C5-C6 -172°; C3-C5-C6-C7 -62°; O2-C3-C9-C10 73° | 5.88 |
| 4 | C1-O2-C3-O4 -50°; O2-C3-O4-H16 -68°; O2-C3-C5-C6 50°; C3-C5-C6-C7 145°; O2-C3-C9-C10 163° | 9.51 |